Calculated geometry and vibrations of C=CCCO[SiH2]c1ccncc1, C9H13NOSi (gas phase, Å, at the energy minimum)

Vibrational wavenumbers, cm⁻¹: 17, 36, 49, 64, 100, 144, 164, 186, 270, 310, 370, 390, 399, 445, 473, 642, 653, 677, 706, 738, 763, 782, 818, 867, 905, 909, 937, 953, 971, 988, 1001, 1004, 1006, 1018, 1044, 1097, 1104, 1142, 1154, 1180, 1237, 1245, 1263, 1291, 1326, 1350, 1366, 1425, 1433, 1456, 1480, 1517, 1522, 1577, 1632, 1698, 2226, 2281, 2999, 3030, 3063, 3092, 3135, 3146, 3165, 3166, 3182, 3184, 3235
Zero-point energy: 126.1 kcal/mol
Entropy at 298.15 K (vibrations below 60 cm^-1 counted as 60): 474.2 J/(mol K)
Rotational constants (GHz): 1.218, 0.526, 0.415

25
C9H13NOSi
C 0.2103 -2.8056 1.7741
C 1.0724 -1.8792 1.3599
C 1.9485 -2.0140 0.1553
C 1.6530 -0.9630 -0.8998
O 0.3686 -1.2031 -1.4583
Si -0.5607 -0.0012 -2.0597
C -0.9604 1.2450 -0.7286
C -1.3392 0.8410 0.5556
C -1.6392 1.8011 1.5139
N -1.5946 3.1173 1.2860
C -1.2342 3.5046 0.0610
C -0.9070 2.6200 -0.9617
H -0.3987 -2.6555 2.6541
H 0.0965 -3.7407 1.2419
H 1.1556 -0.9477 1.9119
H 2.9967 -1.9032 0.4466
H 1.8298 -3.0023 -0.2900
H 2.3991 -1.0083 -1.6954
H 1.6963 0.0353 -0.4498
H -1.7778 -0.6557 -2.5614
H 0.1184 0.7364 -3.1489
H -1.3902 -0.2088 0.8155
H -1.9309 1.5043 2.5134
H -1.2009 4.5735 -0.1083
H -0.6113 3.0097 -1.9275